Calculated vibrations (gas phase, harmonic)

O=C(CCF)C(=O)CC(F)(F)F, C6H6F4O2

Harmonic vibrations (cm^-1): 23, 34, 44, 95, 106, 114, 194, 260, 278, 331, 341, 350, 437, 516, 535, 549, 608, 629, 713, 816, 856, 872, 925, 958, 1002, 1068, 1112, 1133, 1166, 1225, 1239, 1289, 1303, 1308, 1400, 1425, 1436, 1446, 1448, 1516, 1771, 1783, 3050, 3080, 3086, 3118, 3133, 3139
Zero-point energy: 76.1 kcal/mol
Entropy at 298.15 K (vibrations below 60 cm^-1 counted as 60): 461.9 J/(mol K)
Rotational constants (GHz): 2.318, 0.380, 0.367

Nc1ccc(/C(O)=C\C(=O)Cc2cccs2)cc1, C14H13NO2S

Harmonic vibrations (cm^-1): 19, 31, 48, 58, 78, 131, 157, 169, 195, 225, 258, 278, 311, 314, 373, 412, 422, 424, 472, 482, 502, 537, 567, 572, 596, 611, 629, 634, 666, 703, 722, 754, 758, 793, 823, 831, 845, 852, 853, 866, 902, 919, 961, 965, 979, 1031, 1058, 1089, 1092, 1124, 1135, 1148, 1196, 1198, 1234, 1242, 1264, 1270, 1318, 1331, 1358, 1366, 1399, 1446, 1467, 1472, 1482, 1559, 1579, 1622, 1654, 1668, 1673, 1708, 3031, 3109, 3153, 3176, 3177, 3199, 3202, 3214, 3232, 3252, 3575, 3681, 3806
Zero-point energy: 151.1 kcal/mol
Entropy at 298.15 K (vibrations below 60 cm^-1 counted as 60): 539.3 J/(mol K)
Rotational constants (GHz): 0.457, 0.392, 0.238

OCc1cc2cccnc2nn1, C8H7N3O

Harmonic vibrations (cm^-1): 35, 98, 166, 195, 271, 339, 409, 431, 456, 483, 499, 542, 586, 624, 691, 769, 788, 801, 832, 903, 909, 972, 995, 1006, 1021, 1037, 1092, 1104, 1157, 1188, 1230, 1266, 1296, 1347, 1353, 1404, 1424, 1446, 1464, 1512, 1515, 1579, 1647, 1657, 3000, 3099, 3169, 3179, 3186, 3213, 3769
Zero-point energy: 90.3 kcal/mol
Entropy at 298.15 K (vibrations below 60 cm^-1 counted as 60): 395.9 J/(mol K)
Rotational constants (GHz): 2.864, 0.596, 0.501

COC(=O)c1c[nH]c(Cl)n1, C5H5ClN2O2

Harmonic vibrations (cm^-1): 62, 101, 114, 154, 190, 286, 299, 347, 361, 480, 544, 581, 638, 690, 773, 820, 829, 958, 993, 1037, 1105, 1176, 1186, 1217, 1250, 1356, 1375, 1455, 1479, 1497, 1507, 1527, 1600, 1772, 3066, 3147, 3183, 3296, 3672
Zero-point energy: 65.9 kcal/mol
Entropy at 298.15 K (vibrations below 60 cm^-1 counted as 60): 402.6 J/(mol K)
Rotational constants (GHz): 3.096, 0.577, 0.488

C#CC[C@](N)(C#N)C[C@@H]1CO1, C8H10N2O

Harmonic vibrations (cm^-1): 56, 75, 97, 114, 158, 191, 210, 288, 304, 338, 368, 384, 398, 464, 482, 594, 652, 658, 672, 714, 791, 867, 875, 894, 949, 965, 975, 1055, 1057, 1102, 1158, 1166, 1174, 1196, 1246, 1274, 1297, 1330, 1352, 1384, 1457, 1471, 1479, 1535, 1665, 2182, 2274, 3053, 3056, 3105, 3110, 3118, 3145, 3215, 3463, 3504, 3595
Zero-point energy: 105.4 kcal/mol
Entropy at 298.15 K (vibrations below 60 cm^-1 counted as 60): 440.8 J/(mol K)
Rotational constants (GHz): 1.736, 0.727, 0.685

O=C(Nc1ncncc1B(O)O)c1ccon1, C8H7BN4O4

Harmonic vibrations (cm^-1): 36, 46, 69, 78, 113, 136, 171, 181, 230, 254, 280, 320, 348, 386, 411, 467, 507, 519, 568, 582, 608, 616, 634, 638, 693, 743, 781, 807, 813, 876, 895, 914, 926, 959, 965, 975, 1001, 1015, 1018, 1058, 1101, 1145, 1174, 1197, 1217, 1268, 1315, 1328, 1386, 1398, 1436, 1458, 1468, 1487, 1555, 1590, 1609, 1645, 1746, 3176, 3192, 3279, 3303, 3568, 3877, 3882
Zero-point energy: 105.0 kcal/mol
Entropy at 298.15 K (vibrations below 60 cm^-1 counted as 60): 502.4 J/(mol K)
Rotational constants (GHz): 0.906, 0.299, 0.238